Reaction enthalpies from bond strengths, computed (gas phase, 298.15 K, bond dissociation enthalpies in kJ/mol, from a machine-learned potential, ±2 kJ/mol):

NC(=O)C1CCCC1Cc1ccccc1 + C -> CNC(=O)C1CCCC1Cc1ccccc1 + [H][H]: ΔH 72.0 kJ/mol
  broken: N-H in NC(=O)C1CCCC1Cc1ccccc1 470.6, C-H in C 438.0
  formed: N-C in CNC(=O)C1CCCC1Cc1ccccc1 401.2, H-H in [H][H] 435.4

O=C(Br)CS + F -> O=C(F)CS + Br: ΔH -8.6 kJ/mol
  broken: C-Br in O=C(Br)CS 285.6, F-H in F 570.3
  formed: C-F in O=C(F)CS 499.8, Br-H in Br 364.7